**Geometry, calculated (gas phase, Å, at the energy minimum)**

C#CC[C@H](N)COC(C)=O, C7H11NO2:

21
C#CC[C@H](N)COC(C)=O C7H11NO2
H 0.3732 -1.7014 0.1375
O -0.9559 0.1914 1.3220
H 2.5849 0.7365 -1.3128
H 2.0150 -1.2482 0.5963
H 2.5355 -2.3995 -3.4330
H -4.1311 0.4344 0.5911
C 1.2486 -1.1311 -0.1728
H 0.9542 0.5731 1.8658
C -3.2834 -0.0011 1.1070
C 2.1698 -2.0387 -2.5041
C 1.7510 -1.6537 -1.4412
H 0.1203 0.4645 -1.0524
H -3.4357 0.0468 2.1832
N 2.0865 1.1260 -0.5221
C 0.8803 0.3475 -0.2724
H 0.1497 1.9117 1.0119
C 0.2957 0.8341 1.0411
O -1.9903 1.7284 0.0440
H -3.1727 -1.0485 0.8358
H 1.8433 2.0764 -0.7705
C -2.0388 0.7515 0.7456

Rotational constants (GHz): 2.362, 0.677, 0.608

C#CC[C@H](N)CS, C5H9NS:

16
C#CC[C@H](N)CS C5H9NS
H -0.8667 -1.4569 0.0569
H 2.1192 1.3711 -0.5895
H 2.3959 -0.2092 -0.8676
S 1.2541 -2.5525 -0.2308
C -1.6635 0.9968 0.6498
C -0.5287 1.2062 -0.2455
C 0.5669 0.1510 -0.0648
H -0.8586 1.1936 -1.2853
H -0.1574 -1.2157 -1.5455
C 0.0506 -1.2179 -0.4751
N 1.6899 0.5154 -0.9161
H 1.2554 -2.5082 1.1064
C -2.5818 0.7942 1.4039
H -0.1034 2.1942 -0.0602
H -3.3976 0.6268 2.0620
H 0.8255 0.1110 1.0015

Rotational constants (GHz): 3.471, 1.195, 0.935

C#CC[C@H](N)CSC, C6H11NS:

19
C#CC[C@H](N)CSC C6H11NS
C -1.2123 -1.2298 0.7609
H 0.7184 -0.7699 2.5894
C -1.5646 -1.6854 -0.5816
H 2.3651 0.5296 -0.9331
H -1.2140 1.5267 0.6351
N 0.3147 0.0431 2.1427
C -0.4243 1.0406 0.0604
C -0.0328 -0.2518 0.7599
H 2.7524 2.1533 -1.5157
H -0.8012 0.8328 -0.9409
H 1.3734 1.2814 -2.2068
H 1.0158 0.7746 2.1606
H -2.0682 -0.7450 1.2335
H 0.7854 -0.7201 0.1983
S 0.9052 2.2566 -0.0554
H -2.0707 -2.3641 -2.6845
C -1.8268 -2.0413 -1.7031
C 1.9418 1.4627 -1.2967
H -0.9574 -2.0941 1.3769

Rotational constants (GHz): 2.435, 1.000, 0.797

C=CC[C@H](N)CC, C6H13N:

20
C=CC[C@H](N)CC C6H13N
H 1.0025 1.3341 0.8713
N 1.2069 0.4030 0.5300
H 1.2314 -3.5300 -0.0834
C 1.0942 -2.5680 0.4078
H -0.2529 3.2269 -1.1887
H 0.6015 -2.7502 1.3642
C -0.8843 0.5926 -0.6811
H 1.7192 -0.0724 1.2601
H 2.0853 -2.1614 0.6061
C -0.9189 3.0759 -0.3491
H -1.7640 0.0259 -0.9955
H -1.9831 1.7373 0.8491
H -1.2536 3.9526 0.1865
C -1.3167 1.8526 -0.0005
C 0.2706 -1.6236 -0.4562
H 0.8018 -1.4112 -1.3864
H -0.3001 0.8318 -1.5720
C -0.0385 -0.2992 0.2259
H -0.6263 -0.5140 1.1322
H -0.6751 -2.1027 -0.7202

Rotational constants (GHz): 6.818, 1.253, 1.141

C=CC[C@H](N)CC(C)=O, C7H13NO:

22
C=CC[C@H](N)CC(C)=O C7H13NO
C 0.6209 0.7211 -0.3860
H 1.5538 0.6742 0.1904
H 0.2209 2.7844 -0.0154
H -0.3650 -0.8270 0.7561
H 1.2336 1.9478 -1.8969
H -0.3102 -3.3524 0.2417
H -2.5384 1.4856 1.7173
C 0.1220 -3.1428 -0.7366
C -0.2567 1.8243 0.2034
C -0.0648 -0.6286 -0.2768
H 1.5616 0.3762 -2.1497
O 1.9365 -1.6474 -1.0931
H -1.6931 1.4468 3.3605
N 0.8579 1.0133 -1.7981
H -0.9841 -0.6194 -0.8702
C 0.7846 -1.7899 -0.7383
H -0.6964 -3.1449 -1.4572
H -1.2230 1.8225 -0.3050
C -1.6186 1.5315 2.2861
H 0.4579 1.7377 2.2864
H 0.8436 -3.9095 -1.0001
C -0.4428 1.6966 1.6816

Rotational constants (GHz): 2.482, 0.910, 0.730

C=CC[C@H](N)CC(C)C, C8H17N:

26
C=CC[C@H](N)CC(C)C C8H17N
H 1.6849 2.2732 0.8275
N 1.4240 0.3425 -1.1044
C 0.8282 0.3919 0.2280
H 1.2379 3.9535 -0.8458
H 0.8787 0.9163 -1.7387
C 0.1877 3.7012 -0.7709
H 1.4984 -2.2986 0.6407
C 0.6913 1.8196 0.7968
H 0.1447 -2.5239 1.7550
H -0.5092 4.3023 -1.3373
H -1.8403 -3.4325 -0.5532
H -1.1884 0.1853 -0.4692
H 1.5066 -0.1433 0.8953
C -0.4473 -1.8069 -0.2011
H -1.2857 2.4837 0.0593
H -0.9583 -0.2678 1.2105
H -0.0372 -1.8487 -1.2116
H -2.5118 -1.8327 -0.8762
H 0.3341 1.7475 1.8278
H 2.3514 0.7476 -1.0865
C -0.5104 -0.3377 0.2129
C 0.4606 -2.6199 0.7131
H -2.2873 -2.3772 0.7866
H 0.4242 -3.6775 0.4513
C -1.8525 -2.3962 -0.2153
C -0.2243 2.6984 0.0052

Rotational constants (GHz): 3.059, 0.763, 0.707